Geometry of C=C/C=C/N(C)C[SiH3], C6H13NSi (computed, gas phase, Å, at the energy minimum)

Rotational constants (GHz): 3.221, 0.724, 0.661

21
C6H13NSi
C -0.474 -0.935 -1.936
H 2.965 2.103 3.246
H 0.505 -0.956 -2.422
Si -0.761 -2.607 -1.091
H -1.828 1.599 -0.203
H 1.520 0.124 -0.725
C 0.630 1.075 0.926
N -0.518 0.231 -1.056
H -0.281 1.397 1.415
H -2.575 0.382 -1.244
H 0.246 -2.809 -0.032
C 1.883 1.337 1.601
C 0.592 0.458 -0.274
H -2.109 -2.662 -0.490
H -0.644 -3.680 -2.099
H -2.046 -0.054 0.394
C 1.999 1.943 2.791
H 2.783 1.007 1.092
C -1.808 0.549 -0.491
H -1.205 -0.793 -2.735
H 1.128 2.290 3.331